Enthalpies of homolysis (calculated, isolated molecules, 298.15 K, ±0.6 kcal/mol)

Nc1ccc(CC(=O)OCC(F)(F)F)cc1:

{"bond": "C-H", "radicals_formed": "Nc1ccc([CH]C(=O)OCC(F)(F)F)cc1 + hydrogen atom ([H])", "enthalpy_of_homolysis_kcal_per_mol": 81.7}
{"bond": "C-C", "radicals_formed": "[CH2]c1ccc(N)cc1 + O=[C]OCC(F)(F)F", "enthalpy_of_homolysis_kcal_per_mol": 82.0}
{"bond": "C-O", "radicals_formed": "Nc1ccc(CC([O])=O)cc1 + [CH2]C(F)(F)F", "enthalpy_of_homolysis_kcal_per_mol": 87.5}
{"bond": "N-H", "radicals_formed": "[NH]c1ccc(CC(=O)OCC(F)(F)F)cc1 + hydrogen atom ([H])", "enthalpy_of_homolysis_kcal_per_mol": 91.2}
{"bond": "C-C", "radicals_formed": "[CH2]OC(=O)Cc1ccc(N)cc1 + F[C](F)F", "enthalpy_of_homolysis_kcal_per_mol": 96.8}
{"bond": "C-H", "radicals_formed": "Nc1ccc(CC(=O)O[CH]C(F)(F)F)cc1 + hydrogen atom ([H])", "enthalpy_of_homolysis_kcal_per_mol": 99.7}
{"bond": "C-C", "radicals_formed": "Nc1cc[c]cc1 + [CH2]C(=O)OCC(F)(F)F", "enthalpy_of_homolysis_kcal_per_mol": 99.9}
{"bond": "C-O", "radicals_formed": "Nc1ccc(C[C]=O)cc1 + [O]CC(F)(F)F", "enthalpy_of_homolysis_kcal_per_mol": 100.0}
{"bond": "C-N", "radicals_formed": "amino radical ([NH2]) + O=C(Cc1cc[c]cc1)OCC(F)(F)F", "enthalpy_of_homolysis_kcal_per_mol": 104.6}
{"bond": "C-H", "radicals_formed": "Nc1c[c]c(CC(=O)OCC(F)(F)F)cc1 + hydrogen atom ([H])", "enthalpy_of_homolysis_kcal_per_mol": 113.1}
{"bond": "C-H", "radicals_formed": "Nc1[c]cc(CC(=O)OCC(F)(F)F)cc1 + hydrogen atom ([H])", "enthalpy_of_homolysis_kcal_per_mol": 113.4}
{"bond": "C-F", "radicals_formed": "Nc1ccc(CC(=O)OC[C](F)F)cc1 + fluorine atom ([F])", "enthalpy_of_homolysis_kcal_per_mol": 127.0}

Nc1ccc(CC(=O)OCC=O)cc1:

{"bond": "C-O", "radicals_formed": "Nc1ccc(CC([O])=O)cc1 + [CH2]C=O", "enthalpy_of_homolysis_kcal_per_mol": 79.6}
{"bond": "C-C", "radicals_formed": "[CH2]OC(=O)Cc1ccc(N)cc1 + formyl radical ([CH]=O)", "enthalpy_of_homolysis_kcal_per_mol": 81.3}
{"bond": "C-C", "radicals_formed": "[CH2]c1ccc(N)cc1 + O=[C]OCC=O", "enthalpy_of_homolysis_kcal_per_mol": 82.0}
{"bond": "C-H", "radicals_formed": "Nc1ccc([CH]C(=O)OCC=O)cc1 + hydrogen atom ([H])", "enthalpy_of_homolysis_kcal_per_mol": 82.0}
{"bond": "C-H", "radicals_formed": "Nc1ccc(CC(=O)O[CH]C=O)cc1 + hydrogen atom ([H])", "enthalpy_of_homolysis_kcal_per_mol": 88.7}
{"bond": "C-H", "radicals_formed": "Nc1ccc(CC(=O)OC[C]=O)cc1 + hydrogen atom ([H])", "enthalpy_of_homolysis_kcal_per_mol": 89.7}
{"bond": "N-H", "radicals_formed": "[NH]c1ccc(CC(=O)OCC=O)cc1 + hydrogen atom ([H])", "enthalpy_of_homolysis_kcal_per_mol": 91.0}
{"bond": "C-C", "radicals_formed": "Nc1cc[c]cc1 + [CH2]C(=O)OCC=O", "enthalpy_of_homolysis_kcal_per_mol": 99.7}
{"bond": "C-O", "radicals_formed": "Nc1ccc(C[C]=O)cc1 + [O]CC=O", "enthalpy_of_homolysis_kcal_per_mol": 100.0}
{"bond": "C-N", "radicals_formed": "amino radical ([NH2]) + O=CCOC(=O)Cc1cc[c]cc1", "enthalpy_of_homolysis_kcal_per_mol": 104.6}
{"bond": "C-H", "radicals_formed": "Nc1c[c]c(CC(=O)OCC=O)cc1 + hydrogen atom ([H])", "enthalpy_of_homolysis_kcal_per_mol": 113.1}
{"bond": "C-H", "radicals_formed": "Nc1[c]cc(CC(=O)OCC=O)cc1 + hydrogen atom ([H])", "enthalpy_of_homolysis_kcal_per_mol": 113.4}

Nc1ccc(COC(=O)CCO)cc1:

{"bond": "C-O", "radicals_formed": "[CH2]c1ccc(N)cc1 + [O]C(=O)CCO", "enthalpy_of_homolysis_kcal_per_mol": 78.2}
{"bond": "C-C", "radicals_formed": "[CH2]C(=O)OCc1ccc(N)cc1 + [CH2]O", "enthalpy_of_homolysis_kcal_per_mol": 85.7}
{"bond": "C-H", "radicals_formed": "Nc1ccc([CH]OC(=O)CCO)cc1 + hydrogen atom ([H])", "enthalpy_of_homolysis_kcal_per_mol": 86.6}
{"bond": "N-H", "radicals_formed": "[NH]c1ccc(COC(=O)CCO)cc1 + hydrogen atom ([H])", "enthalpy_of_homolysis_kcal_per_mol": 91.5}
{"bond": "C-H", "radicals_formed": "Nc1ccc(COC(=O)C[CH]O)cc1 + hydrogen atom ([H])", "enthalpy_of_homolysis_kcal_per_mol": 94.8}
{"bond": "C-C", "radicals_formed": "Nc1ccc(CO[C]=O)cc1 + [CH2]CO", "enthalpy_of_homolysis_kcal_per_mol": 95.5}
{"bond": "C-H", "radicals_formed": "Nc1ccc(COC(=O)[CH]CO)cc1 + hydrogen atom ([H])", "enthalpy_of_homolysis_kcal_per_mol": 96.3}
{"bond": "C-O", "radicals_formed": "[CH2]CC(=O)OCc1ccc(N)cc1 + hydroxyl radical ([OH])", "enthalpy_of_homolysis_kcal_per_mol": 96.5}
{"bond": "C-O", "radicals_formed": "Nc1ccc(C[O])cc1 + O=[C]CCO", "enthalpy_of_homolysis_kcal_per_mol": 101.9}
{"bond": "C-C", "radicals_formed": "Nc1cc[c]cc1 + [CH2]OC(=O)CCO", "enthalpy_of_homolysis_kcal_per_mol": 103.7}
{"bond": "C-N", "radicals_formed": "amino radical ([NH2]) + O=C(CCO)OCc1cc[c]cc1", "enthalpy_of_homolysis_kcal_per_mol": 104.7}
{"bond": "O-H", "radicals_formed": "Nc1ccc(COC(=O)CC[O])cc1 + hydrogen atom ([H])", "enthalpy_of_homolysis_kcal_per_mol": 107.8}
{"bond": "C-H", "radicals_formed": "Nc1c[c]c(COC(=O)CCO)cc1 + hydrogen atom ([H])", "enthalpy_of_homolysis_kcal_per_mol": 112.7}
{"bond": "C-H", "radicals_formed": "Nc1[c]cc(COC(=O)CCO)cc1 + hydrogen atom ([H])", "enthalpy_of_homolysis_kcal_per_mol": 113.3}

O=C(CB(O)O)OCC1CCC1:

{"bond": "C-O", "radicals_formed": "[O]C(=O)CB(O)O + [CH2]C1CCC1", "enthalpy_of_homolysis_kcal_per_mol": 90.2}
{"bond": "C-C", "radicals_formed": "[CH2]OC(=O)CB(O)O + [CH]1CCC1", "enthalpy_of_homolysis_kcal_per_mol": 90.8}
{"bond": "C-C", "radicals_formed": "O=[C]OCC1CCC1 + [CH2]B(O)O", "enthalpy_of_homolysis_kcal_per_mol": 94.0}
{"bond": "C-H", "radicals_formed": "O=C([CH]B(O)O)OCC1CCC1 + hydrogen atom ([H])", "enthalpy_of_homolysis_kcal_per_mol": 95.9}
{"bond": "C-H", "radicals_formed": "O=C(CB(O)O)O[CH]C1CCC1 + hydrogen atom ([H])", "enthalpy_of_homolysis_kcal_per_mol": 97.5}
{"bond": "C-H", "radicals_formed": "O=C(CB(O)O)OC[C]1CCC1 + hydrogen atom ([H])", "enthalpy_of_homolysis_kcal_per_mol": 99.2}
{"bond": "C-H", "radicals_formed": "O=C(CB(O)O)OCC1C[CH]C1 + hydrogen atom ([H])", "enthalpy_of_homolysis_kcal_per_mol": 99.8}
{"bond": "C-H", "radicals_formed": "O=C(CB(O)O)OCC1[CH]CC1 + hydrogen atom ([H])", "enthalpy_of_homolysis_kcal_per_mol": 100.4}
{"bond": "C-O", "radicals_formed": "O=[C]CB(O)O + [O]CC1CCC1", "enthalpy_of_homolysis_kcal_per_mol": 101.3}
{"bond": "C-B", "radicals_formed": "[CH2]C(=O)OCC1CCC1 + O[B]O", "enthalpy_of_homolysis_kcal_per_mol": 105.1}
{"bond": "O-H", "radicals_formed": "[O]B(O)CC(=O)OCC1CCC1 + hydrogen atom ([H])", "enthalpy_of_homolysis_kcal_per_mol": 116.3}
{"bond": "B-O", "radicals_formed": "O=C(C[B]O)OCC1CCC1 + hydroxyl radical ([OH])", "enthalpy_of_homolysis_kcal_per_mol": 152.6}

O=C(CBr)OCBr:

{"bond": "C-Br", "radicals_formed": "[CH2]C(=O)OCBr + bromine atom ([Br])", "enthalpy_of_homolysis_kcal_per_mol": 62.2}
{"bond": "C-Br", "radicals_formed": "[CH2]OC(=O)CBr + bromine atom ([Br])", "enthalpy_of_homolysis_kcal_per_mol": 67.8}
{"bond": "C-O", "radicals_formed": "[O]C(=O)CBr + [CH2]Br", "enthalpy_of_homolysis_kcal_per_mol": 86.8}
{"bond": "C-C", "radicals_formed": "O=[C]OCBr + [CH2]Br", "enthalpy_of_homolysis_kcal_per_mol": 89.8}
{"bond": "C-H", "radicals_formed": "O=C([CH]Br)OCBr + hydrogen atom ([H])", "enthalpy_of_homolysis_kcal_per_mol": 92.8}
{"bond": "C-O", "radicals_formed": "O=[C]CBr + [O]CBr", "enthalpy_of_homolysis_kcal_per_mol": 93.7}
{"bond": "C-H", "radicals_formed": "O=C(CBr)O[CH]Br + hydrogen atom ([H])", "enthalpy_of_homolysis_kcal_per_mol": 99.8}

O=C(CBr)OCC(F)(F)F:

{"bond": "C-Br", "radicals_formed": "[CH2]C(=O)OCC(F)(F)F + bromine atom ([Br])", "enthalpy_of_homolysis_kcal_per_mol": 62.5}
{"bond": "C-O", "radicals_formed": "[O]C(=O)CBr + [CH2]C(F)(F)F", "enthalpy_of_homolysis_kcal_per_mol": 87.8}
{"bond": "C-C", "radicals_formed": "O=[C]OCC(F)(F)F + [CH2]Br", "enthalpy_of_homolysis_kcal_per_mol": 90.2}
{"bond": "C-H", "radicals_formed": "O=C([CH]Br)OCC(F)(F)F + hydrogen atom ([H])", "enthalpy_of_homolysis_kcal_per_mol": 92.8}
{"bond": "C-C", "radicals_formed": "[CH2]OC(=O)CBr + F[C](F)F", "enthalpy_of_homolysis_kcal_per_mol": 96.0}
{"bond": "C-O", "radicals_formed": "O=[C]CBr + [O]CC(F)(F)F", "enthalpy_of_homolysis_kcal_per_mol": 97.0}
{"bond": "C-H", "radicals_formed": "O=C(CBr)O[CH]C(F)(F)F + hydrogen atom ([H])", "enthalpy_of_homolysis_kcal_per_mol": 100.3}
{"bond": "C-F", "radicals_formed": "O=C(CBr)OC[C](F)F + fluorine atom ([F])", "enthalpy_of_homolysis_kcal_per_mol": 126.9}

O=C(CBr)OCC1CC1:

{"bond": "C-Br", "radicals_formed": "[CH2]C(=O)OCC1CC1 + bromine atom ([Br])", "enthalpy_of_homolysis_kcal_per_mol": 63.2}
{"bond": "C-O", "radicals_formed": "[O]C(=O)CBr + [CH2]C1CC1", "enthalpy_of_homolysis_kcal_per_mol": 87.9}
{"bond": "C-C", "radicals_formed": "O=[C]OCC1CC1 + [CH2]Br", "enthalpy_of_homolysis_kcal_per_mol": 89.0}
{"bond": "C-H", "radicals_formed": "O=C([CH]Br)OCC1CC1 + hydrogen atom ([H])", "enthalpy_of_homolysis_kcal_per_mol": 93.2}
{"bond": "C-H", "radicals_formed": "O=C(CBr)O[CH]C1CC1 + hydrogen atom ([H])", "enthalpy_of_homolysis_kcal_per_mol": 96.4}
{"bond": "C-O", "radicals_formed": "O=[C]CBr + [O]CC1CC1", "enthalpy_of_homolysis_kcal_per_mol": 97.9}
{"bond": "C-C", "radicals_formed": "[CH2]OC(=O)CBr + [CH]1CC1", "enthalpy_of_homolysis_kcal_per_mol": 99.5}
{"bond": "C-H", "radicals_formed": "O=C(CBr)OC[C]1CC1 + hydrogen atom ([H])", "enthalpy_of_homolysis_kcal_per_mol": 107.5}
{"bond": "C-H", "radicals_formed": "O=C(CBr)OCC1[CH]C1 + hydrogen atom ([H])", "enthalpy_of_homolysis_kcal_per_mol": 109.3}

O=C(CBr)OCCc1ccccc1:

{"bond": "C-Br", "radicals_formed": "[CH2]C(=O)OCCc1ccccc1 + bromine atom ([Br])", "enthalpy_of_homolysis_kcal_per_mol": 63.2}
{"bond": "C-C", "radicals_formed": "[CH2]OC(=O)CBr + benzyl radical ([CH2]c1ccccc1)", "enthalpy_of_homolysis_kcal_per_mol": 78.5}
{"bond": "C-C", "radicals_formed": "O=[C]OCCc1ccccc1 + [CH2]Br", "enthalpy_of_homolysis_kcal_per_mol": 89.4}
{"bond": "C-H", "radicals_formed": "O=C(CBr)OC[CH]c1ccccc1 + hydrogen atom ([H])", "enthalpy_of_homolysis_kcal_per_mol": 90.1}
{"bond": "C-O", "radicals_formed": "[O]C(=O)CBr + [CH2]Cc1ccccc1", "enthalpy_of_homolysis_kcal_per_mol": 91.3}
{"bond": "C-H", "radicals_formed": "O=C([CH]Br)OCCc1ccccc1 + hydrogen atom ([H])", "enthalpy_of_homolysis_kcal_per_mol": 93.3}
{"bond": "C-O", "radicals_formed": "O=[C]CBr + [O]CCc1ccccc1", "enthalpy_of_homolysis_kcal_per_mol": 98.3}
{"bond": "C-H", "radicals_formed": "O=C(CBr)O[CH]Cc1ccccc1 + hydrogen atom ([H])", "enthalpy_of_homolysis_kcal_per_mol": 99.0}
{"bond": "C-C", "radicals_formed": "[CH2]COC(=O)CBr + phenyl radical ([c]1ccccc1)", "enthalpy_of_homolysis_kcal_per_mol": 104.2}
{"bond": "C-H", "radicals_formed": "O=C(CBr)OCCc1c[c]ccc1 + hydrogen atom ([H])", "enthalpy_of_homolysis_kcal_per_mol": 112.6}
{"bond": "C-H", "radicals_formed": "O=C(CBr)OCCc1cc[c]cc1 + hydrogen atom ([H])", "enthalpy_of_homolysis_kcal_per_mol": 113.0}
{"bond": "C-H", "radicals_formed": "O=C(CBr)OCCc1[c]cccc1 + hydrogen atom ([H])", "enthalpy_of_homolysis_kcal_per_mol": 113.0}